Calculated conformers (isolated molecules, atoms numbered as in the SMILES, hydrogens last, ±0.004 eV)

CC#C[C@H](O)/C=C/C(C)(C)C

conformer: shape | ΔE (eV)
1: C3-C4-O5-H16 -61°; C3-C4-C6-C7 1°; C6-C7-C8-C9 0° | 0.000
2: C3-C4-O5-H16 -51°; C3-C4-C6-C7 130°; C6-C7-C8-C9 -122° | 0.029
3: C3-C4-O5-H16 34°; C3-C4-C6-C7 -119°; C6-C7-C8-C9 -120° | 0.029
4: C3-C4-O5-H16 50°; C3-C4-C6-C7 -7°; C6-C7-C8-C9 0° | 0.036

CC#C[C@H](O)/C=C/C(N)=O

1: C3-C4-O5-H15 41°; C3-C4-C6-C7 121°; C6-C7-C8-N9 179°; C7-C8-N9-H18 -178° | 0.000
2: C3-C4-O5-H15 -60°; C3-C4-C6-C7 -1°; C6-C7-C8-N9 -180°; C7-C8-N9-H18 -4° | 0.009
3: C3-C4-O5-H15 51°; C3-C4-C6-C7 -7°; C6-C7-C8-N9 -176°; C7-C8-N9-H18 172° | 0.043
4: C3-C4-O5-H15 -51°; C3-C4-C6-C7 -3°; C6-C7-C8-N9 -22°; C7-C8-N9-H18 -173° | 0.054
5: C3-C4-O5-H15 33°; C3-C4-C6-C7 -117°; C6-C7-C8-N9 178°; C7-C8-N9-H18 -174° | 0.057

CC#C[C@H](O)/C=C/C1CC1

1: C3-C4-O5-H15 -62°; C3-C4-C6-C7 1°; C6-C7-C8-C9 90° | 0.000
2: C3-C4-O5-H15 -52°; C3-C4-C6-C7 129°; C6-C7-C8-C9 89° | 0.025
3: C3-C4-O5-H15 -51°; C3-C4-C6-C7 131°; C6-C7-C8-C9 -91° | 0.030
4: C3-C4-O5-H15 49°; C3-C4-C6-C7 -9°; C6-C7-C8-C9 90° | 0.040
5: C3-C4-O5-H15 -42°; C3-C4-C6-C7 -122°; C6-C7-C8-C9 -31° | 0.060

CC#C[C@H](O)/C=C\C1CC1

1: C3-C4-O5-H15 -47°; C3-C4-C6-C7 -121°; C6-C7-C8-C9 144° | 0.000
2: C3-C4-O5-H15 39°; C3-C4-C6-C7 -131°; C6-C7-C8-C9 -117° | 0.045
3: C3-C4-O5-H15 39°; C3-C4-C6-C7 -131°; C6-C7-C8-C9 -118° | 0.045
4: C3-C4-O5-H15 43°; C3-C4-C6-C7 -105°; C6-C7-C8-C9 47° | 0.050
5: C3-C4-O5-H15 44°; C3-C4-C6-C7 -105°; C6-C7-C8-C9 117° | 0.051

CC#C[C@H](O)/C=C/CC(=O)O

1: C3-C4-O5-H16 -59°; C3-C4-C6-C7 2°; C6-C7-C8-C9 -127°; C7-C8-C9-O10 -6°; C8-C9-O11-H21 179° | 0.000
2: C3-C4-O5-H16 -59°; C3-C4-C6-C7 3°; C6-C7-C8-C9 -126°; C7-C8-C9-O10 -9°; C8-C9-O11-H21 179° | 0.001
3: C3-C4-O5-H16 -52°; C3-C4-C6-C7 129°; C6-C7-C8-C9 125°; C7-C8-C9-O10 6°; C8-C9-O11-H21 -179° | 0.021
4: C3-C4-O5-H16 36°; C3-C4-C6-C7 -118°; C6-C7-C8-C9 -128°; C7-C8-C9-O10 -11°; C8-C9-O11-H21 179° | 0.033
5: C3-C4-O5-H16 36°; C3-C4-C6-C7 -119°; C6-C7-C8-C9 -117°; C7-C8-C9-O10 123°; C8-C9-O11-H21 180° | 0.049

CC#C[C@H](O)/C=C\CC(=O)O

1: C3-C4-O5-H16 -69°; C3-C4-C6-C7 30°; C6-C7-C8-C9 57°; C7-C8-C9-O10 7°; C8-C9-O11-H21 -179°; hydrogen bond O5-H···O10 2.00 Å | 0.000
2: C3-C4-O5-H16 -58°; C3-C4-C6-C7 125°; C6-C7-C8-C9 -81°; C7-C8-C9-O10 78°; C8-C9-O11-H21 178°; hydrogen bond O5-H···O10 1.92 Å | 0.017
3: C3-C4-O5-H16 -179°; C3-C4-C6-C7 113°; C6-C7-C8-C9 87°; C7-C8-C9-O10 -67°; C8-C9-O11-H21 -179°; hydrogen bond O5-H···O10 1.92 Å | 0.055
4: C3-C4-O5-H16 46°; C3-C4-C6-C7 66°; C6-C7-C8-C9 105°; C7-C8-C9-O10 111°; C8-C9-O11-H21 0°; hydrogen bond O11-H···O5 1.82 Å | 0.068
5: C3-C4-O5-H16 -57°; C3-C4-C6-C7 128°; C6-C7-C8-C9 -94°; C7-C8-C9-O10 -102°; C8-C9-O11-H21 -178° | 0.086